## Geometry and vibrations of CC(C)c1cc(S(C)(=O)=O)cnc1Cl, C9H12ClNO2S, calculated (isolated molecules, Å, at the energy minimum)

Frequencies (harmonic, cm-1): 29, 55, 81, 112, 117, 175, 185, 216, 241, 257, 269, 288, 305, 326, 358, 376, 429, 466, 470, 505, 517, 557, 600, 620, 699, 769, 780, 866, 929, 938, 950, 965, 976, 979, 981, 1084, 1100, 1138, 1146, 1168, 1194, 1225, 1266, 1294, 1340, 1353, 1366, 1384, 1404, 1423, 1426, 1447, 1460, 1462, 1494, 1501, 1515, 1520, 1593, 1624, 3035, 3037, 3059, 3061, 3110, 3115, 3121, 3128, 3165, 3176, 3200, 3209
Zero-point energy: 126.8 kcal/mol
Entropy at 298.15 K (vibrations below 60 cm^-1 counted as 60): 499.7 J/(mol K)
Rotational constants (GHz): 0.950, 0.334, 0.273

26
CC(C)c1cc(S(C)(=O)=O)cnc1Cl
C 0.412 -1.804 1.538
H -1.710 1.947 -1.081
Cl -1.977 -2.813 -1.286
H 0.092 1.734 3.071
H -2.148 -0.311 -2.112
C -0.591 -0.551 -0.715
H -0.715 -0.035 -4.112
H -0.289 -1.515 -3.248
H 1.434 1.611 4.244
O 2.443 1.450 1.598
H 0.575 1.149 -0.085
O 2.697 -0.602 2.992
H 0.728 -0.077 -3.094
C -1.128 0.055 -1.989
C 0.271 0.135 0.131
H 0.811 -2.325 2.397
C 0.772 -0.494 1.265
C 0.792 1.062 3.558
H 0.278 0.258 4.077
H -1.666 1.950 -2.845
C -0.301 -0.428 -3.184
S 1.869 0.369 2.342
C -0.893 -1.866 -0.319
N -0.425 -2.483 0.750
H -0.164 2.005 -1.939
C -1.168 1.578 -1.952